# Computed deprotonation enthalpies of CC(=O)Oc1ncco1 (isolated molecules, 298.15 K, ±0.02 eV)

ion formed: atom; deprotonation enthalpy (eV)
- [CH2-]C(=O)Oc1ncco1: C; 15.446